Computed reaction enthalpies from bond strengths (isolated molecules, 298.15 K, bond dissociation enthalpies in kcal/mol, machine-learned potential, ±0.5 kcal/mol):

Nc1cnc(CO)nc1 + [H][H] (hydrogen) → OCc1ncccn1 + N (ammonia); broken C-N in Nc1cnc(CO)nc1 105.4, H-H in [H][H] (hydrogen) 104.1; formed C-H in OCc1ncccn1 115.1, N-H in N (ammonia) 107.2; ΔH 209.5 - 222.3 = -12.8 kcal/mol